Proton affinities of NCC(N)CN, computed (isolated molecules, 298.15 K, from a machine-learned potential, ±0.4 kcal/mol)

ion formed: atom | proton affinity (kcal/mol)
NCC(N)C[NH3+]: N | 237.0
NCC([NH3+])CN: N | 236.2